Conformers of C#CC[C@H](CC=O)COC, computed (isolated molecules, atoms numbered as in the SMILES, hydrogens last, ±0.4 kJ/mol):

conformer	shape	energy above the lowest (kJ/mol)
1	C2-C3-C4-C5 60°; C3-C4-C5-C6 69°; C4-C5-C6-O7 3°; C3-C4-C8-O9 -174°; C4-C8-O9-C10 -179°	0.0
2	C2-C3-C4-C5 -176°; C3-C4-C5-C6 167°; C4-C5-C6-O7 -5°; C3-C4-C8-O9 63°; C4-C8-O9-C10 -177°	1.3
3	C2-C3-C4-C5 -177°; C3-C4-C5-C6 72°; C4-C5-C6-O7 4°; C3-C4-C8-O9 64°; C4-C8-O9-C10 -177°	1.6
4	C2-C3-C4-C5 -176°; C3-C4-C5-C6 71°; C4-C5-C6-O7 3°; C3-C4-C8-O9 -177°; C4-C8-O9-C10 178°	3.7
5	C2-C3-C4-C5 57°; C3-C4-C5-C6 69°; C4-C5-C6-O7 5°; C3-C4-C8-O9 -55°; C4-C8-O9-C10 -74°	5.7